Computed positions (Å) and forces (eV/Å, ±0.009), a distorted molecule. Atoms in the order of the SMILES, hydrogens last

C#CCC[C@@H](CC=O)C(N)=O

Energy above the relaxed shape: 0.300 eV

{"atoms": ["C", "C", "C", "C", "C", "C", "C", "O", "C", "N", "O", "H", "H", "H", "H", "H", "H", "H", "H", "H", "H", "H"],
 "positions": [[3.085, 0.235, 1.605], [2.223, 0.971, 1.206], [1.154, 1.835, 0.752], [-0.236, 1.158, 0.858], [-0.388, -0.082, 0.009], [-1.676, -0.774, 0.278], [-1.763, -2.212, -0.113], [-0.85, -2.836, -0.624], [-0.225, 0.265, -1.503], [0.384, -0.661, -2.204], [-0.636, 1.31, -1.915], [3.878, -0.359, 1.896], [1.244, 2.129, -0.338], [1.125, 2.76, 1.298], [-0.976, 1.902, 0.524], [-0.395, 0.911, 1.913], [0.439, -0.77, 0.281], [-2.552, -0.231, -0.232], [-1.958, -0.741, 1.309], [-2.751, -2.678, 0.019], [0.386, -0.558, -3.204], [0.479, -1.605, -1.861]],
 "forces": [[-0.594, 0.521, -0.32], [-0.003, 0.246, -0.14], [-1.019, -0.154, -1.802], [0.115, 0.824, 0.157], [1.741, -0.346, -0.231], [-2.001, 0.405, -1.208], [0.439, -0.081, -0.873], [-0.407, 0.101, 0.356], [-0.651, -0.34, 2.949], [0.924, -1.597, -1.612], [-0.513, 1.591, -1.038], [0.909, -0.775, 0.42], [0.368, -0.366, 1.143], [0.128, 0.35, 0.385], [0.117, -0.235, 0.275], [-0.223, -0.028, -0.156], [-0.381, 0.219, -0.139], [1.079, -0.718, 0.512], [-0.052, 0.123, 0.974], [0.035, -0.132, 0.185], [0.047, 0.136, -0.083], [-0.058, 0.255, 0.247]]}

Bond to hydrogen, length, relaxed length, force on H away from its neighbour:
C1–H12 1.033 1.062 1.262
C3–H13 1.133 1.090 -1.166
C3–H14 1.075 1.090 0.493
C4–H15 1.101 1.089 -0.321
C4–H16 1.095 1.092 -0.112
C5–H17 1.110 1.093 -0.454
C6–H18 1.150 1.095 -1.388
C6–H19 1.069 1.095 0.957
C7–H20 1.100 1.102 0.047
N10–H21 1.005 1.004 0.097
N10–H22 1.009 1.006 -0.160